Bond strengths, computed (isolated molecules, 298.15 K, ±0.02 eV)

COC(=O)C(C)CCS(C)(=O)=O:

| bond | radicals formed | bond dissociation enthalpy (eV) |
| --- | --- | --- |
| C-S | COC(=O)C(C)CC[S](=O)=O + methyl radical, [CH3] | 3.111 |
| C-S | [CH2]CC(C)C(=O)OC + C[S](=O)=O | 3.192 |
| C-C | C[CH]C(=O)OC + [CH2]CS(C)(=O)=O | 3.582 |
| C-C | COC(=O)[CH]CCS(C)(=O)=O + methyl radical, [CH3] | 3.658 |
| C-O | methyl radical, [CH3] + CC(CCS(C)(=O)=O)C([O])=O | 3.851 |
| C-H | COC(=O)[C](C)CCS(C)(=O)=O + hydrogen atom, [H] | 3.940 |
| C-C | CO[C]=O + C[CH]CCS(C)(=O)=O | 4.067 |
| C-C | [CH2]C(C)C(=O)OC + [CH2]S(C)(=O)=O | 4.102 |
| C-H | COC(=O)C(C)[CH]CS(C)(=O)=O + hydrogen atom, [H] | 4.218 |
| C-H | COC(=O)C(C)C[CH]S(C)(=O)=O + hydrogen atom, [H] | 4.348 |
| C-H | [CH2]OC(=O)C(C)CCS(C)(=O)=O + hydrogen atom, [H] | 4.368 |
| C-O | methoxy radical, C[O] + CC([C]=O)CCS(C)(=O)=O | 4.409 |
| C-H | [CH2]C(CCS(C)(=O)=O)C(=O)OC + hydrogen atom, [H] | 4.433 |
| C-H | [CH2]S(=O)(=O)CCC(C)C(=O)OC + hydrogen atom, [H] | 4.533 |

COC(=O)C(C)CC[N+](=O)[O-]:

| bond | radicals formed | bond dissociation enthalpy (eV) |
| --- | --- | --- |
| C-N | [CH2]CC(C)C(=O)OC + O=[N+][O-] | 2.735 |
| C-C | C[CH]C(=O)OC + [CH2]C[N+](=O)[O-] | 3.660 |
| C-C | COC(=O)[CH]CC[N+](=O)[O-] + methyl radical, [CH3] | 3.674 |
| C-O | methyl radical, [CH3] + CC(CC[N+](=O)[O-])C([O])=O | 3.872 |
| C-C | [CH2]C(C)C(=O)OC + [CH2][N+](=O)[O-] | 3.999 |
| C-H | COC(=O)[C](C)CC[N+](=O)[O-] + hydrogen atom, [H] | 4.013 |
| C-C | CO[C]=O + C[CH]CC[N+](=O)[O-] | 4.035 |
| C-H | COC(=O)C(C)C[CH][N+](=O)[O-] + hydrogen atom, [H] | 4.184 |
| C-H | [CH2]OC(=O)C(C)CC[N+](=O)[O-] + hydrogen atom, [H] | 4.326 |
| C-H | COC(=O)C(C)[CH]C[N+](=O)[O-] + hydrogen atom, [H] | 4.369 |
| C-O | methoxy radical, C[O] + CC([C]=O)CC[N+](=O)[O-] | 4.399 |
| C-H | [CH2]C(CC[N+](=O)[O-])C(=O)OC + hydrogen atom, [H] | 4.442 |

COC(=O)CCC(C)C:

| bond | radicals formed | bond dissociation enthalpy (eV) |
| --- | --- | --- |
| C-C | [CH2]C(=O)OC + [CH2]C(C)C | 3.723 |
| C-O | methyl radical, [CH3] + CC(C)CCC([O])=O | 3.787 |
| C-C | [CH2]CC(=O)OC + isopropyl radical, C[CH]C | 3.798 |
| C-C | C[CH]CCC(=O)OC + methyl radical, [CH3] | 3.830 |
| C-C | CO[C]=O + [CH2]CC(C)C | 4.070 |
| C-H | COC(=O)[CH]CC(C)C + hydrogen atom, [H] | 4.077 |
| C-H | COC(=O)CC[C](C)C + hydrogen atom, [H] | 4.211 |
| C-H | [CH2]OC(=O)CCC(C)C + hydrogen atom, [H] | 4.307 |
| C-H | COC(=O)C[CH]C(C)C + hydrogen atom, [H] | 4.336 |
| C-O | methoxy radical, C[O] + CC(C)CC[C]=O | 4.349 |
| C-H | [CH2]C(C)CCC(=O)OC + hydrogen atom, [H] | 4.410 |

COC(=O)CCC(C)C#N:

| bond | radicals formed | bond dissociation enthalpy (eV) |
| --- | --- | --- |
| C-C | [CH2]CC(=O)OC + C[CH]C#N | 3.585 |
| C-C | COC(=O)CC[CH]C#N + methyl radical, [CH3] | 3.605 |
| C-C | [CH2]C(=O)OC + [CH2]C(C)C#N | 3.851 |
| C-O | methyl radical, [CH3] + CC(C#N)CCC([O])=O | 3.862 |
| C-H | COC(=O)CC[C](C)C#N + hydrogen atom, [H] | 3.922 |
| C-C | CO[C]=O + [CH2]CC(C)C#N | 4.121 |
| C-H | COC(=O)[CH]CC(C)C#N + hydrogen atom, [H] | 4.132 |
| C-H | [CH2]OC(=O)CCC(C)C#N + hydrogen atom, [H] | 4.323 |
| C-O | methoxy radical, C[O] + CC(C#N)CC[C]=O | 4.393 |
| C-H | COC(=O)C[CH]C(C)C#N + hydrogen atom, [H] | 4.396 |
| C-H | [CH2]C(C#N)CCC(=O)OC + hydrogen atom, [H] | 4.471 |
| C-C | C[CH]CCC(=O)OC + [C]#N | 5.246 |

COC(=O)CCC(C)C(F)(F)F:

| bond | radicals formed | bond dissociation enthalpy (eV) |
| --- | --- | --- |
| C-C | [CH2]C(=O)OC + [CH2]C(C)C(F)(F)F | 3.749 |
| C-O | methyl radical, [CH3] + CC(CCC([O])=O)C(F)(F)F | 3.840 |
| C-C | [CH2]CC(=O)OC + C[CH]C(F)(F)F | 3.901 |
| C-C | COC(=O)CC[CH]C(F)(F)F + methyl radical, [CH3] | 3.931 |
| C-C | CO[C]=O + [CH2]CC(C)C(F)(F)F | 4.056 |
| C-H | COC(=O)[CH]CC(C)C(F)(F)F + hydrogen atom, [H] | 4.083 |
| C-H | COC(=O)CC[C](C)C(F)(F)F + hydrogen atom, [H] | 4.265 |
| C-H | [CH2]OC(=O)CCC(C)C(F)(F)F + hydrogen atom, [H] | 4.316 |
| C-C | C[CH]CCC(=O)OC + F[C](F)F | 4.335 |
| C-H | COC(=O)C[CH]C(C)C(F)(F)F + hydrogen atom, [H] | 4.367 |
| C-O | methoxy radical, C[O] + CC(CC[C]=O)C(F)(F)F | 4.376 |
| C-H | [CH2]C(CCC(=O)OC)C(F)(F)F + hydrogen atom, [H] | 4.458 |
| C-F | COC(=O)CCC(C)[C](F)F + fluorine atom, [F] | 5.522 |

COC(=O)CCC(C)CN:

| bond | radicals formed | bond dissociation enthalpy (eV) |
| --- | --- | --- |
| C-C | C[CH]CCC(=O)OC + [CH2]N | 3.529 |
| C-N | [CH2]C(C)CCC(=O)OC + amino radical, [NH2] | 3.743 |
| C-C | [CH2]C(=O)OC + [CH2]C(C)CN | 3.747 |
| C-O | methyl radical, [CH3] + CC(CN)CCC([O])=O | 3.807 |
| C-C | COC(=O)CC[CH]CN + methyl radical, [CH3] | 3.844 |
| C-C | [CH2]CC(=O)OC + C[CH]CN | 3.853 |
| C-H | COC(=O)CCC(C)[CH]N + hydrogen atom, [H] | 4.015 |
| C-H | COC(=O)[CH]CC(C)CN + hydrogen atom, [H] | 4.025 |
| C-C | CO[C]=O + [CH2]CC(C)CN | 4.099 |
| C-H | COC(=O)CC[C](C)CN + hydrogen atom, [H] | 4.196 |
| C-H | COC(=O)C[CH]C(C)CN + hydrogen atom, [H] | 4.294 |
| C-H | [CH2]OC(=O)CCC(C)CN + hydrogen atom, [H] | 4.322 |
| N-H | COC(=O)CCC(C)C[NH] + hydrogen atom, [H] | 4.337 |
| C-O | methoxy radical, C[O] + CC(CN)CC[C]=O | 4.374 |
| C-H | [CH2]C(CN)CCC(=O)OC + hydrogen atom, [H] | 4.412 |

COC(=O)CCC(C)Cl:

| bond | radicals formed | bond dissociation enthalpy (eV) |
| --- | --- | --- |
| C-Cl | C[CH]CCC(=O)OC + chlorine atom, [Cl] | 3.761 |
| C-C | [CH2]C(=O)OC + [CH2]C(C)Cl | 3.774 |
| C-O | methyl radical, [CH3] + CC(Cl)CCC([O])=O | 3.834 |
| C-C | [CH2]CC(=O)OC + C[CH]Cl | 3.872 |
| C-C | COC(=O)CC[CH]Cl + methyl radical, [CH3] | 3.879 |
| C-C | CO[C]=O + [CH2]CC(C)Cl | 4.119 |
| C-H | COC(=O)[CH]CC(C)Cl + hydrogen atom, [H] | 4.121 |
| C-H | COC(=O)CC[C](C)Cl + hydrogen atom, [H] | 4.227 |
| C-H | [CH2]OC(=O)CCC(C)Cl + hydrogen atom, [H] | 4.314 |
| C-H | COC(=O)C[CH]C(C)Cl + hydrogen atom, [H] | 4.316 |
| C-O | methoxy radical, C[O] + CC(Cl)CC[C]=O | 4.377 |
| C-H | [CH2]C(Cl)CCC(=O)OC + hydrogen atom, [H] | 4.414 |

COC(=O)CCC(C)F:

| bond | radicals formed | bond dissociation enthalpy (eV) |
| --- | --- | --- |
| C-C | [CH2]C(=O)OC + [CH2]C(C)F | 3.825 |
| C-O | methyl radical, [CH3] + CC(F)CCC([O])=O | 3.826 |
| C-C | [CH2]CC(=O)OC + C[CH]F | 3.999 |
| C-C | COC(=O)CC[CH]F + methyl radical, [CH3] | 4.035 |
| C-C | CO[C]=O + [CH2]CC(C)F | 4.110 |
| C-H | COC(=O)[CH]CC(C)F + hydrogen atom, [H] | 4.116 |
| C-H | COC(=O)CC[C](C)F + hydrogen atom, [H] | 4.292 |
| C-H | [CH2]OC(=O)CCC(C)F + hydrogen atom, [H] | 4.313 |
| C-O | methoxy radical, C[O] + CC(F)CC[C]=O | 4.371 |
| C-H | COC(=O)C[CH]C(C)F + hydrogen atom, [H] | 4.385 |
| C-H | [CH2]C(F)CCC(=O)OC + hydrogen atom, [H] | 4.477 |
| C-F | C[CH]CCC(=O)OC + fluorine atom, [F] | 5.043 |